Electron affinities of radicals, computed (isolated molecules, 298.15 K, ±0.02 eV)

radical: anion; electron affinity (eV)
- CC(C)C(C)C[CH]S(C)(=O)=O: CC(C)C(C)C[CH-]S(C)(=O)=O; 2.030
- [CH2]S(=O)(=O)CCC(C)C(C)C: [CH2-]S(=O)(=O)CCC(C)C(C)C; 2.273
- CC(C)CCC(C)C[NH]: CC(C)CCC(C)C[NH-]; 0.823
- CC(C)CCC(C)[NH]: CC(C)CCC(C)[NH-]; 0.964
- CC(C)CCC(C)[O]: CC(C)CCC(C)[O-]; 2.025
- C[C](C=O)CCC(N)=O: C[C-](C=O)CCC(N)=O; 2.336
- CC(C=O)C[CH]C(N)=O: CC(C=O)C[CH-]C(N)=O; 1.800
- CC(C=O)CCC([NH])=O: CC(C=O)CCC([NH-])=O; 3.050